**Calculated bond dissociation enthalpy by substituent (gas phase, 298.15 K, machine-learned potential, ±2 kJ/mol)**

| substituent | molecule | product | bond dissociation enthalpy (kJ/mol) |
| --- | --- | --- | --- |
| hydroxy | CC(CCO)C(N)=O | [CH2]C(CCO)C(N)=O + [H] | 423 |
| aminomethyl | CC(CCCN)C(N)=O | [CH2]C(CCCN)C(N)=O + [H] | 423 |
| benzyl | CC(CCCc1ccccc1)C(N)=O | [CH2]C(CCCc1ccccc1)C(N)=O + [H] | 426 |
| phenyl | CC(CCc1ccccc1)C(N)=O | [CH2]C(CCc1ccccc1)C(N)=O + [H] | 427 |
| dimethylamino | CC(CCN(C)C)C(N)=O | [CH2]C(CCN(C)C)C(N)=O + [H] | 427 |
| acetamido | CC(=O)NCCC(C)C(N)=O | [CH2]C(CCNC(C)=O)C(N)=O + [H] | 427 |
| methyl | CCCC(C)C(N)=O | [CH2]C(CCC)C(N)=O + [H] | 427 |
| ethyl | CCCCC(C)C(N)=O | [CH2]C(CCCC)C(N)=O + [H] | 427 |
| isopropyl | CC(C)CCC(C)C(N)=O | [CH2]C(CCC(C)C)C(N)=O + [H] | 427 |
| methylthio | CSCCC(C)C(N)=O | [CH2]C(CCSC)C(N)=O + [H] | 428 |
| fluoro | CC(CCF)C(N)=O | [CH2]C(CCF)C(N)=O + [H] | 428 |
| trifluoromethyl | CC(CCC(F)(F)F)C(N)=O | [CH2]C(CCC(F)(F)F)C(N)=O + [H] | 428 |
| carboxy | CC(CCC(=O)O)C(N)=O | [CH2]C(CCC(=O)O)C(N)=O + [H] | 428 |
| chloro | CC(CCCl)C(N)=O | [CH2]C(CCCl)C(N)=O + [H] | 428 |
| methylsulfonyl | CC(CCS(C)(=O)=O)C(N)=O | [CH2]C(CCS(C)(=O)=O)C(N)=O + [H] | 428 |
| vinyl | C=CCCC(C)C(N)=O | [CH2]C(CCC=C)C(N)=O + [H] | 428 |
| cyano | CC(CCC#N)C(N)=O | [CH2]C(CCC#N)C(N)=O + [H] | 428 |
| bromo | CC(CCBr)C(N)=O | [CH2]C(CCBr)C(N)=O + [H] | 429 |
| nitro | CC(CC[N+](=O)[O-])C(N)=O | [CH2]C(CC[N+](=O)[O-])C(N)=O + [H] | 430 |
| hydroxymethyl | CC(CCCO)C(N)=O | [CH2]C(CCCO)C(N)=O + [H] | 431 |

| substituent | molecule | product | bond dissociation enthalpy (kJ/mol) |
| --- | --- | --- | --- |
| methoxy | COc1ccncc1[N+](=O)[O-] | COc1c[c]ncc1[N+](=O)[O-] + [H] | 452 |
| dimethylamino | CN(C)c1ccncc1[N+](=O)[O-] | CN(C)c1c[c]ncc1[N+](=O)[O-] + [H] | 452 |
| cyclopropyl | O=[N+]([O-])c1cnccc1C1CC1 | O=[N+]([O-])c1cn[c]cc1C1CC1 + [H] | 453 |
| H | O=[N+]([O-])c1cccnc1 | O=[N+]([O-])c1cc[c]nc1 + [H] | 453 |
| methyl | Cc1ccncc1[N+](=O)[O-] | Cc1c[c]ncc1[N+](=O)[O-] + [H] | 453 |
| tert-butyl | CC(C)(C)c1ccncc1[N+](=O)[O-] | CC(C)(C)c1c[c]ncc1[N+](=O)[O-] + [H] | 454 |
| hydroxymethyl | O=[N+]([O-])c1cnccc1CO | O=[N+]([O-])c1cn[c]cc1CO + [H] | 454 |
| acetyl | CC(=O)c1ccncc1[N+](=O)[O-] | CC(=O)c1c[c]ncc1[N+](=O)[O-] + [H] | 454 |
| amino | Nc1ccncc1[N+](=O)[O-] | Nc1c[c]ncc1[N+](=O)[O-] + [H] | 454 |
| bromo | O=[N+]([O-])c1cnccc1Br | O=[N+]([O-])c1cn[c]cc1Br + [H] | 455 |
| acetoxy | CC(=O)Oc1ccncc1[N+](=O)[O-] | CC(=O)Oc1c[c]ncc1[N+](=O)[O-] + [H] | 455 |
| ethynyl | C#Cc1ccncc1[N+](=O)[O-] | C#Cc1c[c]ncc1[N+](=O)[O-] + [H] | 455 |
| chloro | O=[N+]([O-])c1cnccc1Cl | O=[N+]([O-])c1cn[c]cc1Cl + [H] | 455 |
| carboxy | O=C(O)c1ccncc1[N+](=O)[O-] | O=C(O)c1c[c]ncc1[N+](=O)[O-] + [H] | 455 |
| hydroxy | O=[N+]([O-])c1cnccc1O | O=[N+]([O-])c1cn[c]cc1O + [H] | 455 |
| fluoro | O=[N+]([O-])c1cnccc1F | O=[N+]([O-])c1cn[c]cc1F + [H] | 455 |
| mercapto | O=[N+]([O-])c1cnccc1S | O=[N+]([O-])c1cn[c]cc1S + [H] | 455 |
| trifluoromethyl | O=[N+]([O-])c1cnccc1C(F)(F)F | O=[N+]([O-])c1cn[c]cc1C(F)(F)F + [H] | 456 |
| cyano | N#Cc1ccncc1[N+](=O)[O-] | N#Cc1c[c]ncc1[N+](=O)[O-] + [H] | 457 |
| nitro | O=[N+]([O-])c1ccncc1[N+](=O)[O-] | O=[N+]([O-])c1c[c]ncc1[N+](=O)[O-] + [H] | 457 |

| substituent | molecule | product | bond dissociation enthalpy (kJ/mol) |
| --- | --- | --- | --- |
| methylthio | C#CCCCCCSC | C#CCC[CH2] + [CH2]CSC | 369 |
| mercapto | C#CCCCCCS | C#CCC[CH2] + [CH2]CS | 370 |
| ethyl | C#CCCCCCCC | C#CCC[CH2] + [CH2]CCC | 370 |
| H | C#CCCCCC | C#CCC[CH2] + [CH2]C | 371 |
| methylsulfonyl | C#CCCCCCS(C)(=O)=O | C#CCC[CH2] + [CH2]CS(C)(=O)=O | 371 |
| dimethylamino | C#CCCCCCN(C)C | C#CCC[CH2] + [CH2]CN(C)C | 372 |
| hydroxymethyl | C#CCCCCCCO | C#CCC[CH2] + [CH2]CCO | 372 |
| vinyl | C#CCCCCCC=C | C#CCC[CH2] + [CH2]CC=C | 374 |
| hydroxy | C#CCCCCCO | C#CCC[CH2] + [CH2]CO | 374 |
| acetyl | C#CCCCCCC(C)=O | C#CCC[CH2] + [CH2]CC(C)=O | 374 |
| benzyl | C#CCCCCCCc1ccccc1 | C#CCC[CH2] + [CH2]CCc1ccccc1 | 375 |
| methoxycarbonyl | C#CCCCCCC(=O)OC | C#CCC[CH2] + [CH2]CC(=O)OC | 375 |
| phenyl | C#CCCCCCc1ccccc1 | C#CCC[CH2] + [CH2]Cc1ccccc1 | 376 |
| acetamido | C#CCCCCCNC(C)=O | C#CCC[CH2] + [CH2]CNC(C)=O | 377 |
| ethynyl | C#CCCCCCC#C | C#CC[CH2] + C#CCC[CH2] | 378 |
| fluoro | C#CCCCCCF | C#CCC[CH2] + [CH2]CF | 378 |
| trifluoromethyl | C#CCCCCCC(F)(F)F | C#CCC[CH2] + [CH2]CC(F)(F)F | 378 |
| acetoxy | C#CCCCCCOC(C)=O | C#CCC[CH2] + [CH2]COC(C)=O | 378 |
| nitro | C#CCCCCC[N+](=O)[O-] | C#CCC[CH2] + [CH2]C[N+](=O)[O-] | 380 |
| cyano | C#CCCCCCC#N | C#CCC[CH2] + [CH2]CC#N | 380 |